# Calculated bond dissociation enthalpies (gas phase, 298.15 K, ±1.9 kJ/mol)

## C=C(C1CO1)P(C)C

bond	radicals formed	bond dissociation enthalpy (kJ/mol)
C-C	C=[C]P(C)C + [CH]1CO1	410.9
C-P	C=[C]C1CO1 + C[P]C	343.5
C-P	C=C([P]C)C1CO1 + [CH3]	294.6
C-H	[CH]=C(C1CO1)P(C)C + [H]	464.4
C-H	C=C([C]1CO1)P(C)C + [H]	390.3
C-H	C=C(C1[CH]O1)P(C)C + [H]	436.9
C-H	[CH2]P(C)C(=C)C1CO1 + [H]	405.0

## C=C(C1CO1)S(C)(=O)=O

bond	radicals formed	bond dissociation enthalpy (kJ/mol)
C-C	C=[C]S(C)(=O)=O + [CH]1CO1	452.5
C-S	C=[C]C1CO1 + C[S](=O)=O	330.1
C-S	C=C(C1CO1)[S](=O)=O + [CH3]	301.7
C-H	[CH]=C(C1CO1)S(C)(=O)=O + [H]	465.3
C-H	C=C([C]1CO1)S(C)(=O)=O + [H]	390.1
C-H	C=C(C1[CH]O1)S(C)(=O)=O + [H]	435.1
C-H	[CH2]S(=O)(=O)C(=C)C1CO1 + [H]	437.1

## C=C(C1CO1)[N+](=O)[O-]

bond	radicals formed	bond dissociation enthalpy (kJ/mol)
C-C	C=[C][N+](=O)[O-] + [CH]1CO1	473.7
C-H	[CH]=C(C1CO1)[N+](=O)[O-] + [H]	483.4
C-H	C=C([C]1CO1)[N+](=O)[O-] + [H]	396.4
C-H	C=C(C1[CH]O1)[N+](=O)[O-] + [H]	439.8
C-N	C=[C]C1CO1 + O=[N+][O-]	289.7

## C=C(CC#N)C1CO1

bond	radicals formed	bond dissociation enthalpy (kJ/mol)
C-C	C=[C]C1CO1 + [CH2]C#N	385.7
C-C	[CH2]C(=C)C1CO1 + [C]#N	443.3
C-C	C=[C]CC#N + [CH]1CO1	445.8
C-H	[CH]=C(CC#N)C1CO1 + [H]	478.8
C-H	C=C([CH]C#N)C1CO1 + [H]	343.8
C-H	C=C(CC#N)[C]1CO1 + [H]	396.2
C-H	C=C(CC#N)C1[CH]O1 + [H]	439.1